Electron affinities of radicals (computed, gas phase, 298.15 K, ±0.02 eV)

radical	anion	electron affinity (eV)
C=CC(=C=O)C[CH]C(=O)O	C=CC(=C=O)C[CH-]C(=O)O	2.059
C=CC(=C=O)CCC([O])=O	C=CC(=C=O)CCC(=O)[O-]	3.605